# Conformers of CC(=O)NCN(C)[C@@H]1CC[C@H](/N=N/c2ccco2)C[C@]1(F)Cl (calculated, isolated molecules, atoms numbered as in the SMILES, hydrogens last, from a machine-learned potential, ±0.4 kJ/mol)

conformer  shape                                                                                                                                                                            energy above the lowest (kJ/mol)
1          C1-C2-N4-C5 172°; C2-N4-C5-N6 -96°; N4-C5-N6-C7 59°; C5-N6-C8-C9 -166°; C10-C11-N12-N13 160°; N6 on C8 equatorial; N12 on C11 axial; F21 on C20 equatorial; Cl22 on C20 axial    0.0
2          C1-C2-N4-C5 178°; C2-N4-C5-N6 99°; N4-C5-N6-C7 -71°; C5-N6-C8-C9 177°; C10-C11-N12-N13 114°; N6 on C8 axial; N12 on C11 equatorial; F21 on C20 axial; Cl22 on C20 equatorial     3.6
3          C1-C2-N4-C5 177°; C2-N4-C5-N6 -98°; N4-C5-N6-C7 95°; C5-N6-C8-C9 -151°; C10-C11-N12-N13 117°; N6 on C8 axial; N12 on C11 equatorial; F21 on C20 axial; Cl22 on C20 equatorial    8.3
4          C1-C2-N4-C5 -175°; C2-N4-C5-N6 107°; N4-C5-N6-C7 -70°; C5-N6-C8-C9 -165°; C10-C11-N12-N13 160°; N6 on C8 equatorial; N12 on C11 axial; F21 on C20 equatorial; Cl22 on C20 axial  11.2
5          C1-C2-N4-C5 -10°; C2-N4-C5-N6 -69°; N4-C5-N6-C7 -65°; C5-N6-C8-C9 -165°; C10-C11-N12-N13 158°; N6 on C8 equatorial; N12 on C11 axial; F21 on C20 equatorial; Cl22 on C20 axial   15.7